**Calculated geometry (gas phase, Å, at the energy minimum)**

16
C5H4N2O5
H 3.07 -2.75 0.69
O -3.00 3.32 -0.93
N -1.58 0.29 0.04
C 1.65 -1.23 0.29
O -4.01 1.54 -0.17
H 1.35 1.64 -0.69
H 1.65 -2.75 1.77
O 2.41 -0.38 -0.09
C -1.75 1.50 -0.37
C -0.21 0.16 -0.03
O -0.67 2.19 -0.71
H 1.48 -3.34 0.12
O 0.29 -1.04 0.35
C 1.99 -2.61 0.74
C 0.36 1.31 -0.49
N -3.03 2.17 -0.50
SMILES: CC(=O)Oc1coc([N+](=O)[O-])n1

24
C11H9NO3
C -0.68 -1.18 5.04
H -0.47 -2.24 5.19
C -0.01 0.05 -2.94
H -0.49 -0.90 -3.13
O -1.98 -0.53 3.11
C -0.03 -1.11 1.50
C 0.33 0.42 -1.63
H 1.12 2.78 -4.60
H 1.21 1.92 -0.40
H 0.21 -0.62 5.32
C 0.90 2.12 -3.77
C 1.24 2.49 -2.48
C -0.60 -1.66 -0.47
C -0.98 -0.95 3.60
N 0.39 -0.13 0.81
O -0.64 -2.10 0.83
H -1.06 -2.30 -1.21
H 1.72 3.44 -2.30
C 0.95 1.64 -1.41
C 0.27 0.90 -4.00
C 0.03 -0.46 -0.50
O 0.12 -1.30 2.83
H 0.01 0.60 -5.01
H -1.53 -0.88 5.63
SMILES: CC(=O)Oc1nc(-c2ccccc2)co1

26
C9H13NO3
C 0.87 -0.31 -1.75
H -0.75 0.90 -2.53
C 1.96 0.55 -2.38
O -2.33 1.48 2.17
C -0.20 0.10 1.60
N -0.29 -0.52 0.48
H -3.55 0.84 4.36
H 2.24 -1.92 -1.24
H 2.02 1.82 0.21
H -1.23 -0.73 -2.06
C -2.69 0.21 4.19
H 0.54 -2.40 -1.29
H -2.99 -0.83 4.11
O 0.70 1.09 1.66
H -0.31 -0.48 -3.55
O -0.88 -0.16 2.73
H 1.42 -2.12 -2.80
C 1.29 -1.78 -1.77
C 1.25 1.09 0.40
C -0.44 -0.14 -2.52
H 1.68 1.60 -2.39
C 0.66 0.11 -0.33
H -2.00 0.29 5.03
C -2.00 0.62 2.93
H 2.12 0.24 -3.42
H 2.91 0.45 -1.85
SMILES: CC(=O)Oc1nc(C(C)(C)C)co1

19
C7H7NO4
H -2.80 -0.19 1.78
C -1.62 1.58 1.90
C 0.53 0.24 -0.55
C -2.93 0.88 1.69
C -0.52 1.20 0.99
O 1.44 1.07 -0.01
H 2.67 -1.68 -3.15
H 2.58 -3.24 -2.30
O -1.44 2.42 2.76
N -0.64 0.26 -0.03
C 2.04 -2.33 -2.56
H 1.16 -2.57 -3.14
C 0.75 1.69 1.00
C 1.65 -1.63 -1.30
H 1.27 2.41 1.59
H -3.65 1.24 2.43
O 1.87 -1.95 -0.18
O 0.94 -0.47 -1.61
H -3.29 1.07 0.68
SMILES: CC(=O)Oc1nc(C(C)=O)co1

17
C6H7NO3
C 1.96 -2.79 1.30
H -2.36 3.12 -1.18
H -1.22 1.00 -2.72
C 0.85 -1.98 0.72
C -1.83 2.80 -0.29
C -0.97 1.63 -0.58
N -0.15 1.06 0.40
H 2.40 -2.26 2.14
H 1.57 -3.75 1.62
H -1.22 3.63 0.07
H -2.55 2.56 0.49
O 1.35 -0.76 0.29
C 0.42 0.09 -0.21
O -0.30 -2.27 0.63
H 2.74 -2.93 0.55
O 0.10 -0.08 -1.50
C -0.81 0.93 -1.73
SMILES: CC(=O)Oc1nc(C)co1

16
C6H5NO4
O 1.17 -0.50 0.54
O 0.23 1.47 -0.12
H -1.15 2.99 -0.50
H -3.78 0.24 1.00
C 0.06 0.23 0.38
O -3.97 2.13 0.31
C 2.82 -1.97 -0.29
C -1.87 1.06 0.37
H 3.17 -2.45 -1.19
O 1.04 -1.06 -1.64
C -3.32 1.14 0.58
H 2.58 -2.70 0.47
C 1.61 -1.16 -0.60
N -1.14 -0.09 0.70
C -1.03 1.99 -0.13
H 3.60 -1.31 0.11
SMILES: CC(=O)Oc1nc(C=O)co1